**Reaction enthalpies from bond strengths, computed (gas phase, 298.15 K, bond dissociation enthalpies in kJ/mol, machine-learned potential, ±2 kJ/mol)**

NC(=O)CC(=O)C(=O)O + water (O) -> hydrogen peroxide (OO) + NC(=O)CC(=O)C=O
Broken: O-C in NC(=O)CC(=O)C(=O)O 440.9, O-H in water (O) 496.4
Formed: O-O in hydrogen peroxide (OO) 209.5, C-H in NC(=O)CC(=O)C=O 363.1
ΔH = 937.3 - 572.6 = 364.7 kJ/mol

COCNCC(C)(C)C + hydrogen ([H][H]) -> neopentane (CC(C)(C)C) + COCN
Broken: C-N in COCNCC(C)(C)C 355.5, H-H in hydrogen ([H][H]) 435.4
Formed: C-H in neopentane (CC(C)(C)C) 428.9, N-H in COCN 428.2
ΔH = 790.9 - 857.1 = -66.2 kJ/mol